Enthalpies of isomers (calculated, gas phase, 298.15 K)

C7H11NO3 (±0.02 eV)

| isomer | ΔH relative to the lowest isomer listed (eV) |
| --- | --- |
| CC(=O)C/C=C\C(=O)OCN | 1.217 |
| CN1CC[C@H](C(=O)O)CC1=O | 0.000 |

C12H21NO (±0.03 eV)

| isomer | ΔH relative to the lowest isomer listed (eV) |
| --- | --- |
| C1CC[C@]23CCCC[C@@H]2NCO[C@@H]3C1 | 0.646 |
| O=C(NC1CCCC1)C1CCCCC1 | 0.000 |

C2H7N3O (±0.013 eV)

| isomer | ΔH relative to the lowest isomer listed (eV) |
| --- | --- |
| CN(CN)N=O | 1.945 |
| NC/C(N)=N/O | 0.968 |
| CNC(=O)NN | 0.000 |